Electron affinities of radicals (calculated, isolated molecules, 298.15 K, ±0.02 eV)

radical	anion	electron affinity (eV)
COCCCCC[NH]	COCCCCC[NH-]	0.780
[O]CCC=NCCc1ccccc1	[O-]CCC=NCCc1ccccc1	2.089
CC(=O)O[CH]C(=O)Nc1cccc(Br)c1	CC(=O)O[CH-]C(=O)Nc1cccc(Br)c1	2.091
[CH2]C(=O)OCN=CCC=O	[CH2-]C(=O)OCN=CCC=O	2.247
[CH2]S(=O)(=O)C(=C=O)Cc1ccc(C)cc1	[CH2-]S(=O)(=O)C(=C=O)Cc1ccc(C)cc1	2.471
COC(=O)C(O)(C#N)C[CH]C(=O)O	COC(=O)C(O)(C#N)C[CH-]C(=O)O	2.652
CC(=O)OCN=C[CH]C=O	CC(=O)OCN=C[CH-]C=O	2.681
[CH2]C(=O)OCC(=O)Nc1cccc(Br)c1	[CH2-]C(=O)OCC(=O)Nc1cccc(Br)c1	2.730
CC(=O)OCC(=O)[N]c1cccc(Br)c1	CC(=O)OCC(=O)[N-]c1cccc(Br)c1	3.326
COC(=O)C([O])(C#N)CCC(=O)O	COC(=O)C([O-])(C#N)CCC(=O)O	3.484
COC(=O)C(O)(C#N)CCC([O])=O	COC(=O)C(O)(C#N)CCC(=O)[O-]	4.316